Distorted molecules, calculated forces (eV/Å, ±0.009) and positions (Å). Atoms in the order of the SMILES, hydrogens last

# C=C[C@@](O)(C#N)CP(C)C

Energy above the relaxed shape: 11.30 eV

22
forces, positions
C -2.21 1.74 13.12 2.79 -1.37 -2.33
C 22.55 2.36 -11.29 2.01 -0.63 -0.89
C -14.63 -3.36 2.74 0.96 -0.88 -0.33
O -2.28 1.58 2.80 0.15 -1.87 -1.31
C -1.03 -0.11 -0.06 1.16 -1.45 0.93
N 0.43 -0.97 2.75 1.23 -1.75 2.02
C -6.01 -5.85 -6.59 0.21 0.47 -0.33
P 1.27 -4.07 2.15 -1.58 0.29 0.39
C -2.08 3.98 -5.15 -2.31 1.77 0.05
C 1.02 -5.64 -2.56 -1.37 0.65 2.32
H -11.37 -5.50 -6.07 2.01 -1.66 -2.58
H 9.66 5.70 -3.03 3.53 -0.90 -2.51
H -3.79 -1.42 -0.66 3.06 -0.05 -0.43
H 3.43 -0.17 -0.85 -0.87 -1.78 -0.99
H 4.62 6.72 6.34 0.53 1.02 0.32
H 0.08 -0.02 1.70 0.17 0.79 -1.42
H 0.72 -0.01 2.80 -2.59 1.74 -1.17
H 1.16 -0.08 0.23 -3.33 1.94 0.46
H -0.88 -0.33 0.56 -1.61 2.64 0.07
H 1.64 4.20 0.69 -0.76 1.43 2.32
H -1.56 0.82 0.89 -2.35 0.57 2.66
H -0.75 0.40 -0.53 -0.76 -0.16 2.80

# COC(=O)C(=O)CC=O

Energy above the relaxed shape: 1.05 eV

15
forces, positions
C 0.72 -0.94 2.69 -2.69 0.52 0.48
O 2.76 0.64 2.12 -1.71 0.30 -0.51
C -1.55 1.19 1.69 -0.43 0.44 0.05
O -1.35 -1.38 -3.61 -0.13 0.81 1.21
C 2.93 -0.95 9.46 0.59 0.26 -1.07
O -2.05 1.22 -9.19 0.35 0.43 -2.14
C 0.62 -0.73 -0.96 1.96 -0.03 -0.48
C 3.06 3.57 0.45 1.95 -1.44 0.14
O -3.10 -2.58 0.09 0.98 -2.06 0.23
H 0.54 0.11 -0.33 -2.73 1.52 0.91
H -0.06 1.01 -1.45 -2.57 -0.20 1.37
H -2.26 -0.50 -0.97 -3.57 0.34 -0.01
H -0.05 0.05 0.16 2.68 -0.05 -1.31
H -0.26 -0.26 0.02 2.30 0.72 0.24
H 0.05 -0.45 -0.17 2.91 -1.70 0.62

# COC(=O)/N=C/C=C/[C@@H]1CO1

Energy above the relaxed shape: 0.35 eV

20
forces, positions
C 0.16 -0.28 -1.03 -1.80 1.73 4.22
O 1.24 1.24 7.08 -0.74 1.29 3.29
C -1.34 -0.65 -4.48 -1.05 1.11 2.12
O -0.75 -0.02 -0.76 -2.16 1.27 1.67
N 0.19 -0.18 -0.59 0.10 0.72 1.39
C 0.06 0.02 0.04 -0.16 0.11 0.30
C -0.02 -0.03 -0.02 0.91 -0.33 -0.58
C 0.01 0.01 0.02 0.65 -0.95 -1.74
C 0.00 0.01 0.00 1.69 -1.39 -2.67
C 0.02 0.02 -0.01 1.44 -1.41 -4.12
O 0.00 -0.03 0.00 1.42 -2.62 -3.37
H 0.06 0.03 -0.03 -2.57 0.97 4.24
H 0.39 -0.13 -0.22 -1.37 1.87 5.20
H 0.02 -0.03 0.00 -2.22 2.66 3.84
H -0.02 0.02 0.00 -1.19 -0.10 -0.01
H 0.01 0.00 0.00 1.92 -0.13 -0.25
H 0.00 0.00 0.00 -0.37 -1.15 -2.03
H -0.01 0.00 0.00 2.72 -1.29 -2.34
H -0.01 0.00 0.00 0.48 -1.08 -4.48
H 0.00 0.00 0.00 2.27 -1.30 -4.80

# C/C=C\[C@@H]1C[C@@H]1Br

Energy above the relaxed shape: 0.63 eV

16
forces, positions
C -0.83 -2.78 1.32 -1.89 -0.56 -0.90
C -1.45 0.74 0.17 -0.53 -1.16 -1.12
C -0.33 -0.13 -0.33 0.54 -0.97 -0.37
C 1.11 1.64 2.08 0.55 -0.15 0.82
C 0.42 -0.02 -5.06 0.36 1.35 0.83
C -1.06 -0.93 -2.85 1.72 0.84 1.10
Br -0.64 0.05 0.53 3.18 0.98 -0.18
H 0.36 0.80 1.01 -1.98 0.11 -0.09
H -0.50 0.91 -1.88 -2.27 -0.08 -1.73
H 1.29 0.89 -0.43 -2.68 -1.37 -0.66
H 0.19 -0.69 -0.87 -0.46 -1.79 -1.96
H 0.90 -0.33 -0.01 1.42 -1.47 -0.67
H -0.04 -0.44 -0.22 0.23 -0.57 1.77
H 0.35 -0.75 2.24 0.19 1.79 -0.25
H -1.13 0.94 1.68 -0.15 1.83 1.57
H 1.34 0.08 2.63 2.01 0.94 2.06